Reaction thermochemistry (computed, gas phase, 298.15 K, from a machine-learned potential, ±3 kJ/mol)

reaction                                                                                               heat of reaction (kJ/mol)  ΔG (kJ/mol)  log10 K
O=C(O)COC(=O)Cc1ccccc1 + nitric acid (O[N+](=O)[O-]) ⇌ O=C(O)COC(=O)Cc1ccccc1[N+](=O)[O-] + water (O)  -124.7                     -115.1       20.2
O=C(O)COC(=O)Cc1ccccc1 + chlorine (ClCl) ⇌ O=C(O)COC(=O)Cc1ccc(Cl)cc1 + hydrogen chloride (Cl)         -123.0                     -120.0       21.0
C[Si](C)(C)C[N+](=O)[O-] + chlorine (ClCl) ⇌ C[Si](C)(CCl)C[N+](=O)[O-] + hydrogen chloride (Cl)       -103.5                     -101.8       17.8
C[Si](C)(C)C[N+](=O)[O-] + 3 hydrogen ([H][H]) ⇌ C[Si](C)(C)CN + 2 water (O)                           -410.9                     -397.8       69.7